Calculated bonds broken and formed (isolated molecules, 298.15 K, bond dissociation enthalpies in kcal/mol, from a machine-learned potential, ±0.6 kcal/mol)

CC(C)C1CN(CN)CCO1 + CCl (chloromethane) → CC(C)C1CN(C)CCO1 + NCCl: ΔH -2.1 kcal/mol
  broken: N-C in CC(C)C1CN(CN)CCO1 76.5, C-Cl in CCl (chloromethane) 83.6
  formed: N-C in CC(C)C1CN(C)CCO1 80.3, C-Cl in NCCl 81.9

Nc1cc(C2CC2)[nH]n1 + [H][H] (hydrogen) → c1cc(C2CC2)[nH]n1 + N (ammonia): ΔH -11.2 kcal/mol
  broken: C-N in Nc1cc(C2CC2)[nH]n1 108.7, H-H in [H][H] (hydrogen) 104.1
  formed: C-H in c1cc(C2CC2)[nH]n1 116.8, N-H in N (ammonia) 107.2

O=C1OC([N+](=O)[O-])CC1[N+](=O)[O-] + F (hydrogen fluoride) → O=C1OC(F)CC1[N+](=O)[O-] + O=[NH+][O-]: ΔH 6.0 kcal/mol
  broken: C-N in O=C1OC([N+](=O)[O-])CC1[N+](=O)[O-] 57.6, F-H in F (hydrogen fluoride) 136.3
  formed: C-F in O=C1OC(F)CC1[N+](=O)[O-] 117.5, N-H in O=[NH+][O-] 70.4